Calculated conformers (isolated molecules, atoms numbered as in the SMILES, hydrogens last, ±0.1 kcal/mol)

CP(C)[SiH2]Cc1ccco1:

conformer: shape, relative energy (kcal/mol)
- 1: C1-P2-Si4-C5 -81°; P2-Si4-C5-C6 50°; Si4-C5-C6-C7 -110°, 0.00
- 2: C1-P2-Si4-C5 39°; P2-Si4-C5-C6 53°; Si4-C5-C6-C7 -122°, 0.48
- 3: C1-P2-Si4-C5 166°; P2-Si4-C5-C6 46°; Si4-C5-C6-C7 93°, 1.32
- 4: C1-P2-Si4-C5 -75°; P2-Si4-C5-C6 177°; Si4-C5-C6-C7 102°, 1.84
- 5: C1-P2-Si4-C5 -73°; P2-Si4-C5-C6 -71°; Si4-C5-C6-C7 99°, 2.04

CS(=O)(=O)C[SiH2]B(O)O:

- 1: C1-S2-C5-Si6 -69°; S2-C5-Si6-B7 -66°; C5-Si6-B7-O8 32°; Si6-B7-O8-H17 2°; Si6-B7-O9-H18 -179°; hydrogen bond O8-H···O3 1.82 Å, 0.00
- 2: C1-S2-C5-Si6 175°; S2-C5-Si6-B7 -70°; C5-Si6-B7-O8 -146°; Si6-B7-O8-H17 1°; Si6-B7-O9-H18 1°; hydrogen bond O9-H···O4 1.84 Å, 2.42
- 3: C1-S2-C5-Si6 -172°; S2-C5-Si6-B7 74°; C5-Si6-B7-O8 140°; Si6-B7-O8-H17 -1°; Si6-B7-O9-H18 -1°; hydrogen bond O9-H···O4 1.85 Å, 2.44
- 4: C1-S2-C5-Si6 75°; S2-C5-Si6-B7 71°; C5-Si6-B7-O8 -40°; Si6-B7-O8-H17 -1°; Si6-B7-O9-H18 -2°; hydrogen bond O8-H···O4 1.85 Å, 2.76
- 5: C1-S2-C5-Si6 165°; S2-C5-Si6-B7 -66°; C5-Si6-B7-O8 134°; Si6-B7-O8-H17 -177°; Si6-B7-O9-H18 176°, 7.45

CS(=O)(=O)C[SiH2]C#N:

- 1: C1-S2-C5-Si6 180°; S2-C5-Si6-C7 -180°, 0.00
- 2: C1-S2-C5-Si6 -86°; S2-C5-Si6-C7 61°, 0.27
- 3: C1-S2-C5-Si6 85°; S2-C5-Si6-C7 -168°, 0.40
- 4: C1-S2-C5-Si6 167°; S2-C5-Si6-C7 -91°, 0.82
- 5: C1-S2-C5-Si6 79°; S2-C5-Si6-C7 80°, 2.20